# Reaction thermochemistry (computed, isolated molecules, 298.15 K, machine-learned potential, ±2 kJ/mol)

reaction: type | ΔH (kJ/mol)
COC(=O)C(=O)Cl + water, O -> COC(=O)C(=O)O + hydrogen chloride, Cl: hydrolysis of the acyl chloride | -53.8
COC(=O)C(=O)Cl + methane, C -> methyl acetate, COC(C)=O + O=CCl: exchange of groups with methane | -16.7